## Reaction enthalpies from bond strengths (calculated, gas phase, 298.15 K, bond dissociation enthalpies in kJ/mol, ±2 kJ/mol)

NC(=O)Nc1ccns1 + Br -> NC(=O)NBr + c1cnsc1; broken N-C in NC(=O)Nc1ccns1 459.1, Br-H in Br 364.7; formed N-Br in NC(=O)NBr 220.2, C-H in c1cnsc1 490.5; ΔH 823.8 - 710.7 = 113.1 kJ/mol